Calculated positions (Å) and forces (kcal/mol/Å, ±0.2), distorted molecules. Atoms in the order of the SMILES, hydrogens last

**S=C(Cl)CBr**

Energy above the relaxed shape: 12.1 kcal/mol

atom x y z Fx Fy Fz
S1 0.430 -1.504 -1.546 1.8 -85.1 -69.1
C2 0.574 -0.272 -0.688 -24.6 99.6 100.5
Cl3 1.573 1.163 -0.903 3.3 -10.9 -7.2
C4 -0.320 -0.036 0.582 25.6 -19.9 30.6
Br5 -1.604 1.330 0.278 -10.7 16.2 -5.9
H6 -0.965 -0.935 0.818 28.7 20.3 -6.8
H7 0.303 0.320 1.506 -24.1 -20.1 -42.2

Bond to hydrogen, length, relaxed length, force on H away from its neighbour:
C4–H6 1.131 1.083 -33.9
C4–H7 1.170 1.086 -52.3

**C#C[C@](N)(C#N)COC**

Energy above the relaxed shape: 39.2 kcal/mol

atom x y z Fx Fy Fz
C1 1.575 -0.680 2.790 257.2 -236.2 395.8
C2 1.060 -0.205 1.997 -293.8 268.1 -451.8
C3 0.270 0.494 0.777 29.6 -24.8 43.0
N4 1.107 1.510 0.155 0.1 -3.8 6.3
C5 -1.010 1.048 1.297 4.8 -2.7 3.6
N6 -1.991 1.516 1.692 0.5 -0.2 -0.7
C7 -0.048 -0.568 -0.278 2.9 -0.5 5.8
O8 -0.707 0.082 -1.331 0.3 0.5 0.5
C9 -1.036 -0.813 -2.373 0.1 0.4 -0.2
H10 2.094 -1.149 3.590 -1.4 1.0 -2.1
H11 0.603 1.905 -0.630 -0.1 -0.9 0.5
H12 1.303 2.252 0.814 0.0 0.2 -0.5
H13 0.902 -0.999 -0.608 0.0 -0.4 -0.5
H14 -0.673 -1.351 0.161 -0.2 -0.3 -0.3
H15 -1.539 -0.237 -3.143 0.2 -0.2 0.4
H16 -1.705 -1.599 -2.014 -0.2 -0.1 0.1
H17 -0.137 -1.273 -2.790 0.0 -0.1 -0.1

Bond to hydrogen, length, relaxed length, force on H away from its neighbour:
C1–H10 1.063 1.063 -2.7
N4–H11 1.013 1.013 -0.7
N4–H12 1.012 1.012 -0.2
C7–H13 1.094 1.094 0.3
C7–H14 1.094 1.094 0.2
C9–H15 1.085 1.085 -0.5
C9–H16 1.093 1.093 0.2
C9–H17 1.093 1.093 0.1